**Conformers, computed (gas phase, atoms numbered as in the SMILES, hydrogens last, machine-learned potential, ±0.1 kcal/mol)**

CO/C=N/OC(=O)CCC(=O)O:

| conformer | shape | ΔE (kcal/mol) |
| --- | --- | --- |
| 1 | C1-O2-C3-N4 1°; C3-N4-O5-C6 155°; N4-O5-C6-O7 -5°; O5-C6-C8-C9 160°; C6-C8-C9-C10 -67° | 0.00 |
| 2 | C1-O2-C3-N4 1°; C3-N4-O5-C6 -179°; N4-O5-C6-O7 -1°; O5-C6-C8-C9 171°; C6-C8-C9-C10 -68° | 0.12 |
| 3 | C1-O2-C3-N4 0°; C3-N4-O5-C6 175°; N4-O5-C6-O7 -2°; O5-C6-C8-C9 176°; C6-C8-C9-C10 178° | 0.72 |
| 4 | C1-O2-C3-N4 -1°; C3-N4-O5-C6 -171°; N4-O5-C6-O7 2°; O5-C6-C8-C9 -173°; C6-C8-C9-C10 61° | 1.56 |

CO/C=N\OC(=O)CCC(=O)O:

| conformer | shape | ΔE (kcal/mol) |
| --- | --- | --- |
| 1 | C1-O2-C3-N4 -180°; C3-N4-O5-C6 177°; N4-O5-C6-O7 -2°; O5-C6-C8-C9 169°; C6-C8-C9-C10 -68° | 0.00 |
| 2 | C1-O2-C3-N4 16°; C3-N4-O5-C6 -131°; N4-O5-C6-O7 11°; O5-C6-C8-C9 -151°; C6-C8-C9-C10 65° | 0.25 |
| 3 | C1-O2-C3-N4 180°; C3-N4-O5-C6 175°; N4-O5-C6-O7 -3°; O5-C6-C8-C9 170°; C6-C8-C9-C10 176° | 0.56 |
| 4 | C1-O2-C3-N4 180°; C3-N4-O5-C6 -171°; N4-O5-C6-O7 0°; O5-C6-C8-C9 -20°; C6-C8-C9-C10 -63° | 1.40 |
| 5 | C1-O2-C3-N4 180°; C3-N4-O5-C6 -177°; N4-O5-C6-O7 1°; O5-C6-C8-C9 -174°; C6-C8-C9-C10 62° | 1.40 |

CO/C=N/OC(=O)CCl:

| conformer | shape | ΔE (kcal/mol) |
| --- | --- | --- |
| 1 | C1-O2-C3-N4 -1°; C3-N4-O5-C6 -174°; N4-O5-C6-O7 -1°; O5-C6-C8-Cl9 -55° | 0.00 |
| 2 | C1-O2-C3-N4 0°; C3-N4-O5-C6 -179°; N4-O5-C6-O7 0°; O5-C6-C8-Cl9 178° | 0.07 |
| 3 | C1-O2-C3-N4 0°; C3-N4-O5-C6 -180°; N4-O5-C6-O7 -180°; O5-C6-C8-Cl9 -180° | 0.37 |
| 4 | C1-O2-C3-N4 -2°; C3-N4-O5-C6 -171°; N4-O5-C6-O7 -176°; O5-C6-C8-Cl9 73° | 0.52 |
| 5 | C1-O2-C3-N4 -180°; C3-N4-O5-C6 -180°; N4-O5-C6-O7 180°; O5-C6-C8-Cl9 180° | 4.76 |

CO/C=N/OC(=O)CN:

| conformer | shape | ΔE (kcal/mol) |
| --- | --- | --- |
| 1 | C1-O2-C3-N4 0°; C3-N4-O5-C6 -180°; N4-O5-C6-O7 0°; O5-C6-C8-N9 179°; C6-C8-N9-H16 57° | 0.00 |
| 2 | C1-O2-C3-N4 0°; C3-N4-O5-C6 -180°; N4-O5-C6-O7 180°; O5-C6-C8-N9 -180°; C6-C8-N9-H16 -58° | 0.46 |
| 3 | C1-O2-C3-N4 1°; C3-N4-O5-C6 176°; N4-O5-C6-O7 -4°; O5-C6-C8-N9 159°; C6-C8-N9-H16 156° | 1.28 |
| 4 | C1-O2-C3-N4 0°; C3-N4-O5-C6 177°; N4-O5-C6-O7 177°; O5-C6-C8-N9 -172°; C6-C8-N9-H16 -143° | 1.85 |

CO/C=N\OC(=O)CN:

| conformer | shape | ΔE (kcal/mol) |
| --- | --- | --- |
| 1 | C1-O2-C3-N4 179°; C3-N4-O5-C6 179°; N4-O5-C6-O7 0°; O5-C6-C8-N9 -179°; C6-C8-N9-H16 -56° | 0.00 |
| 2 | C1-O2-C3-N4 -178°; C3-N4-O5-C6 -178°; N4-O5-C6-O7 3°; O5-C6-C8-N9 -174°; C6-C8-N9-H16 -53° | 0.03 |
| 3 | C1-O2-C3-N4 -180°; C3-N4-O5-C6 180°; N4-O5-C6-O7 180°; O5-C6-C8-N9 -180°; C6-C8-N9-H16 58° | 0.23 |

CO/C=N\OC(=O)CNC(C)=O:

| conformer | shape | ΔE (kcal/mol) |
| --- | --- | --- |
| 1 | C1-O2-C3-N4 -179°; C3-N4-O5-C6 179°; N4-O5-C6-O7 0°; O5-C6-C8-N9 180°; C6-C8-N9-C10 178° | 0.00 |
| 2 | C1-O2-C3-N4 174°; C3-N4-O5-C6 -79°; N4-O5-C6-O7 6°; O5-C6-C8-N9 -178°; C6-C8-N9-C10 169° | 0.50 |
| 3 | C1-O2-C3-N4 -3°; C3-N4-O5-C6 -179°; N4-O5-C6-O7 0°; O5-C6-C8-N9 180°; C6-C8-N9-C10 178° | 1.79 |